Electron affinities of radicals (calculated, gas phase, 298.15 K, from a machine-learned potential, ±2 kJ/mol)

radical	anion	electron affinity (kJ/mol)
CC(=O)[CH]NCC(C)(C)C	CC(=O)[CH-]NCC(C)(C)C	105
CC(=O)C[N]CC(C)(C)C	CC(=O)C[N-]CC(C)(C)C	129
C#CC1[CH]C(=O)N(N(C)C)CC1	C#CC1[CH-]C(=O)N(N(C)C)CC1	169
[CH2]C(=O)N1CCC(C=O)C1	[CH2-]C(=O)N1CCC(C=O)C1	175
[CH2]C(=O)CNCC(C)(C)C	[CH2-]C(=O)CNCC(C)(C)C	202
CC(=O)N1CC[C](C=O)C1	CC(=O)N1CC[C-](C=O)C1	207
C#CC1=CC=C(SC)[N]1	C#Cc1ccc(SC)[n-]1	225
NC(=O)c1cc(F)cnc1C(Cl)C1CCSC[N]1	NC(=O)c1cc(F)cnc1C(Cl)C1CCSC[N-]1	233
C[Si](C)(C)[C](CC(F)F)C(=O)O	C[Si](C)(C)[C-](CC(F)F)C(=O)O	245
OC1CN=N[N]1	OC1CN=N[N-]1	251
CS(=O)(=O)N1CC(S)[CH]C1=O	CS(=O)(=O)N1CC(S)[CH-]C1=O	257
[C]#Cc1ccc(SC)[nH]1	[C-]#Cc1ccc(SC)[nH]1	259
[CH2]S(=O)(=O)N1CC(S)CC1=O	[CH2-]S(=O)(=O)N1CC(S)CC1=O	263
[O]C1CN=NN1	[O-]C1CN=NN1	269
O=C([CH][SiH3])SCF	O=C([CH-][SiH3])SCF	281
CS(=O)(=O)N1CC([S])CC1=O	CS(=O)(=O)N1CC([S-])CC1=O	281
[C]#CC1CCN(N(C)C)C(=O)C1	[C-]#CC1CCN(N(C)C)C(=O)C1	316
O=C([N]c1ccc([N+](=O)[O-])cc1)NC1CO1	O=C([N-]c1ccc([N+](=O)[O-])cc1)NC1CO1	338
O=C([N]C1CO1)Nc1ccc([N+](=O)[O-])cc1	O=C([N-]C1CO1)Nc1ccc([N+](=O)[O-])cc1	344
[NH]C(=O)c1cc(F)cnc1C(Cl)C1CCSCN1	[NH-]C(=O)c1cc(F)cnc1C(Cl)C1CCSCN1	366
C[Si](C)(C)C(CC(F)F)C([O])=O	C[Si](C)(C)C(CC(F)F)C(=O)[O-]	370